Calculated bonds broken and formed (gas phase, 298.15 K, bond dissociation enthalpies in kJ/mol, ±2 kJ/mol)

CCCN(C)C(=O)CC(C)C + C → CC + CCCC(=O)N(C)CCC
Broken: C-C in CCCN(C)C(=O)CC(C)C 370.7, C-H in C 438.0
Formed: C-C in CC 376.5, C-H in CCCC(=O)N(C)CCC 413.6
ΔH = 808.7 - 790.1 = 18.6 kJ/mol

CCCN(C)C(=O)CC1CC1 + Br → CN(CBr)C(=O)CC1CC1 + CC
Broken: C-C in CCCN(C)C(=O)CC1CC1 344.9, Br-H in Br 364.7
Formed: C-Br in CN(CBr)C(=O)CC1CC1 278.3, C-H in CC 422.8
ΔH = 709.6 - 701.1 = 8.5 kJ/mol

CCCN(C)C(=O)CCN + C → CCCN(C)C(=O)CC + CN
Broken: C-C in CCCN(C)C(=O)CCN 340.4, C-H in C 438.0
Formed: C-C in CCCN(C)C(=O)CC 363.2, C-H in CN 387.8
ΔH = 778.4 - 751.0 = 27.4 kJ/mol

CCCN(C)C(=O)CCO + C → CCCN(C)C(=O)CCOC + [H][H]
Broken: O-H in CCCN(C)C(=O)CCO 451.5, C-H in C 438.0
Formed: O-C in CCCN(C)C(=O)CCOC 349.1, H-H in [H][H] 435.4
ΔH = 889.5 - 784.5 = 105.0 kJ/mol

CCCN(C)C(=O)CN + BrBr → CCBr + CN(CBr)C(=O)CN
Broken: C-C in CCCN(C)C(=O)CN 338.9, Br-Br in BrBr 192.5
Formed: C-Br in CCBr 296.5, C-Br in CN(CBr)C(=O)CN 270.3
ΔH = 531.4 - 566.8 = -35.4 kJ/mol

CCN(C)C(=O)CBr + ClCl → Cl + CN(CCCl)C(=O)CBr
Broken: H-C in CCN(C)C(=O)CBr 428.3, Cl-Cl in ClCl 242.0
Formed: H-Cl in Cl 431.1, C-Cl in CN(CCCl)C(=O)CBr 359.4
ΔH = 670.3 - 790.5 = -120.2 kJ/mol